Calculated effects of one substituent (gas phase, 298.15 K, ±0.02 eV)

Bond dissociation enthalpy

| substituent | molecule | product | bond dissociation enthalpy (eV) |
| --- | --- | --- | --- |
| hydroxy | Oc1cc[nH]n1 | Oc1c[c][nH]n1 + [H] | 5.173 |
| 2-hydroxyethyl | OCCc1cc[nH]n1 | OCCc1c[c][nH]n1 + [H] | 5.183 |
| bromo | Brc1cc[nH]n1 | Brc1c[c][nH]n1 + [H] | 5.184 |
| fluoro | Fc1cc[nH]n1 | Fc1c[c][nH]n1 + [H] | 5.185 |
| dihydroxyboryl | OB(O)c1cc[nH]n1 | OB(O)c1c[c][nH]n1 + [H] | 5.187 |
| chloromethyl | ClCc1cc[nH]n1 | ClCc1c[c][nH]n1 + [H] | 5.188 |
| trifluoromethoxy | FC(F)(F)Oc1cc[nH]n1 | FC(F)(F)Oc1c[c][nH]n1 + [H] | 5.196 |
| methylsulfinyl | CS(=O)c1cc[nH]n1 | CS(=O)c1c[c][nH]n1 + [H] | 5.197 |
| formyl | O=Cc1cc[nH]n1 | O=Cc1c[c][nH]n1 + [H] | 5.198 |
| cyanomethyl | N#CCc1cc[nH]n1 | N#CCc1c[c][nH]n1 + [H] | 5.200 |
| 4-nitrophenyl | O=[N+]([O-])c1ccc(-c2cc[nH]n2)cc1 | O=[N+]([O-])c1ccc(-c2c[c][nH]n2)cc1 + [H] | 5.202 |
| cyano | N#Cc1cc[nH]n1 | N#Cc1c[c][nH]n1 + [H] | 5.225 |

| substituent | molecule | product | bond dissociation enthalpy (eV) |
| --- | --- | --- | --- |
| hydroxymethyl | CC(CCO)C(N)=O | [CH2]C(CCO)C(N)=O + [H] | 4.380 |
| acetamido | CC(=O)NCC(C)C(N)=O | [CH2]C(CNC(C)=O)C(N)=O + [H] | 4.407 |
| mercapto | CC(CS)C(N)=O | [CH2]C(CS)C(N)=O + [H] | 4.411 |
| methoxy | COCC(C)C(N)=O | [CH2]C(COC)C(N)=O + [H] | 4.417 |
| H | CC(C)C(N)=O | [CH2]C(C)C(N)=O + [H] | 4.428 |
| methyl | CCC(C)C(N)=O | [CH2]C(CC)C(N)=O + [H] | 4.429 |
| tert-butyl | CC(CC(C)(C)C)C(N)=O | [CH2]C(CC(C)(C)C)C(N)=O + [H] | 4.430 |
| phenyl | CC(Cc1ccccc1)C(N)=O | [CH2]C(Cc1ccccc1)C(N)=O + [H] | 4.431 |
| acetyl | CC(=O)CC(C)C(N)=O | [CH2]C(CC(C)=O)C(N)=O + [H] | 4.433 |
| methoxycarbonyl | COC(=O)CC(C)C(N)=O | [CH2]C(CC(=O)OC)C(N)=O + [H] | 4.439 |
| nitro | CC(C[N+](=O)[O-])C(N)=O | [CH2]C(C[N+](=O)[O-])C(N)=O + [H] | 4.444 |
| methylsulfonyl | CC(CS(C)(=O)=O)C(N)=O | [CH2]C(CS(C)(=O)=O)C(N)=O + [H] | 4.446 |

Deprotonation enthalpy

| substituent | molecule | product | deprotonation enthalpy (eV) |
| --- | --- | --- | --- |
| nitro | O=[N+]([O-])C1CCN(c2ccccc2)C1 | O=[N+]([O-])[C-]1CCN(c2ccccc2)C1 | 15.077 |
| formyl | O=CC1CCN(c2ccccc2)C1 | O=C[C-]1CCN(c2ccccc2)C1 | 15.430 |
| acetyl | CC(=O)C1CCN(c2ccccc2)C1 | CC(=O)[C-]1CCN(c2ccccc2)C1 | 15.559 |
| carboxy | O=C(O)C1CCN(c2ccccc2)C1 | O=C(O)[C-]1CCN(c2ccccc2)C1 | 15.590 |
| methylsulfonyl | CS(=O)(=O)C1CCN(c2ccccc2)C1 | CS(=O)(=O)[C-]1CCN(c2ccccc2)C1 | 15.639 |
| methoxycarbonyl | COC(=O)C1CCN(c2ccccc2)C1 | COC(=O)[C-]1CCN(c2ccccc2)C1 | 15.739 |
| cyano | N#CC1CCN(c2ccccc2)C1 | N#C[C-]1CCN(c2ccccc2)C1 | 15.849 |
| carbamoyl | NC(=O)C1CCN(c2ccccc2)C1 | NC(=O)[C-]1CCN(c2ccccc2)C1 | 15.924 |